# Tautomeric equilibria, computed (isolated molecules, 298.15 K, from a machine-learned potential, ±0.7 kcal/mol)

tautomer A: tautomer B | ΔH (A to B) (kcal/mol) | ΔG (A to B) (kcal/mol)
COC(=O)C=C(O)Nc1cccc(SC)c1: COC(=O)CC(=O)Nc1cccc(SC)c1 | -8.9 | -9.5
COC(=O)CC(O)=Nc1cccc(SC)c1: COC(=O)CC(=O)Nc1cccc(SC)c1 | -14.0 | -14.0
COC(O)=CC(O)=Nc1cccc(SC)c1: COC(=O)CC(=O)Nc1cccc(SC)c1 | -23.3 | -24.1
COC(O)=CC(=O)Nc1cccc(SC)c1: COC(=O)CC(=O)Nc1cccc(SC)c1 | -11.0 | -11.6
COC(=O)C=C(O)Nc1cccc([N+](=O)[O-])c1: COC(=O)CC(=O)Nc1cccc([N+](=O)[O-])c1 | -9.8 | -10.4
COC(O)=CC(=O)Nc1cccc([N+](=O)[O-])c1: COC(=O)CC(=O)Nc1cccc([N+](=O)[O-])c1 | -11.0 | -11.7
COC(=O)CC(O)=Nc1cccc([N+](=O)[O-])c1: COC(=O)CC(=O)Nc1cccc([N+](=O)[O-])c1 | -12.5 | -12.6
COC(O)=CC(O)=Nc1cccc([N+](=O)[O-])c1: COC(=O)CC(=O)Nc1cccc([N+](=O)[O-])c1 | -24.2 | -24.8